Conformers, calculated (isolated molecules, atoms numbered as in the SMILES, hydrogens last, ±0.4 kJ/mol):

**O=C[C@@H]1CCC[C@@H]1[N+](=O)[O-]**

{"conformer": "1", "shape": "O1-C2-C3-C4 171°; C6-C7-N8-O9 84°", "relative_energy_kj_per_mol": 0.00}
{"conformer": "2", "shape": "O1-C2-C3-C4 95°; C6-C7-N8-O9 26°", "relative_energy_kj_per_mol": 2.98}
{"conformer": "3", "shape": "O1-C2-C3-C4 8°; C6-C7-N8-O9 -46°", "relative_energy_kj_per_mol": 5.15}
{"conformer": "4", "shape": "O1-C2-C3-C4 -126°; C6-C7-N8-O9 -59°", "relative_energy_kj_per_mol": 9.98}

**O=C[C@@H]1CCC[C@H]1[N+](=O)[O-]**

{"conformer": "1", "shape": "O1-C2-C3-C4 114°; C6-C7-N8-O9 75°", "relative_energy_kj_per_mol": 0.00}
{"conformer": "2", "shape": "O1-C2-C3-C4 118°; C6-C7-N8-O9 -82°", "relative_energy_kj_per_mol": 0.05}
{"conformer": "3", "shape": "O1-C2-C3-C4 114°; C6-C7-N8-O9 -88°", "relative_energy_kj_per_mol": 0.12}
{"conformer": "4", "shape": "O1-C2-C3-C4 -3°; C6-C7-N8-O9 -168°", "relative_energy_kj_per_mol": 4.10}
{"conformer": "5", "shape": "O1-C2-C3-C4 -155°; C6-C7-N8-O9 95°", "relative_energy_kj_per_mol": 11.51}

**NC(=O)C[C@@H](N)F**

{"conformer": "1", "shape": "H8-N1-C2-O3 178°; N1-C2-C4-C5 -35°; C2-C4-C5-N6 72°; C4-C5-N6-H13 -179°; hydrogen bond N1-H···N6 2.13 Å", "relative_energy_kj_per_mol": 0.00}
{"conformer": "2", "shape": "H8-N1-C2-O3 -5°; N1-C2-C4-C5 36°; C2-C4-C5-N6 170°; C4-C5-N6-H13 56°", "relative_energy_kj_per_mol": 3.28}
{"conformer": "3", "shape": "H8-N1-C2-O3 162°; N1-C2-C4-C5 113°; C2-C4-C5-N6 176°; C4-C5-N6-H13 58°", "relative_energy_kj_per_mol": 5.29}
{"conformer": "4", "shape": "H8-N1-C2-O3 -167°; N1-C2-C4-C5 -127°; C2-C4-C5-N6 72°; C4-C5-N6-H13 63°", "relative_energy_kj_per_mol": 6.72}
{"conformer": "5", "shape": "H8-N1-C2-O3 -11°; N1-C2-C4-C5 71°; C2-C4-C5-N6 -59°; C4-C5-N6-H13 -174°", "relative_energy_kj_per_mol": 12.28}